Conformers of O=C(O)[C@@H](C(F)F)[C@@H](O[C@@H]1Cc2nscc2[C@H]1NO)C(F)F, calculated (gas phase, atoms numbered as in the SMILES, hydrogens last, machine-learned potential, ±0.4 kJ/mol):

conformer: shape | relative energy (kJ/mol)
1: O1-C2-O3-H23 0°; O1-C2-C4-C5 165°; C2-C4-C5-F6 179°; C2-C4-C8-O9 -52°; C4-C8-O9-C10 -144° | 0.00
2: O1-C2-O3-H23 1°; O1-C2-C4-C5 -80°; C2-C4-C5-F6 73°; C2-C4-C8-O9 67°; C4-C8-O9-C10 -149° | 5.81
3: O1-C2-O3-H23 -1°; O1-C2-C4-C5 -17°; C2-C4-C5-F6 -70°; C2-C4-C8-O9 -44°; C4-C8-O9-C10 -107° | 5.99
4: O1-C2-O3-H23 -3°; O1-C2-C4-C5 -31°; C2-C4-C5-F6 173°; C2-C4-C8-O9 -69°; C4-C8-O9-C10 -159° | 7.47
5: O1-C2-O3-H23 -2°; O1-C2-C4-C5 7°; C2-C4-C5-F6 80°; C2-C4-C8-O9 169°; C4-C8-O9-C10 -97° | 13.20